**Conformers (calculated, gas phase, atoms numbered as in the SMILES, hydrogens last, ±0.4 kJ/mol)**

CC(C)N(CC#N)C(=O)O

conformer: shape | relative energy (kJ/mol)
- 1: C1-C2-N4-C5 35°; C2-N4-C5-C6 65°; C2-N4-C8-O9 -175°; N4-C8-O10-H20 178° | 0.00
- 2: C1-C2-N4-C5 -48°; C2-N4-C5-C6 -82°; C2-N4-C8-O9 -9°; N4-C8-O10-H20 179° | 1.66
- 3: C1-C2-N4-C5 109°; C2-N4-C5-C6 -64°; C2-N4-C8-O9 174°; N4-C8-O10-H20 -179° | 4.09

CC(C)N(CCl)C(=O)O

- 1: C1-C2-N4-C5 -35°; C2-N4-C5-Cl6 -77°; C2-N4-C7-O8 -7°; N4-C7-O9-H19 179° | 0.00
- 2: C1-C2-N4-C5 34°; C2-N4-C5-Cl6 74°; C2-N4-C7-O8 -173°; N4-C7-O9-H19 178° | 1.14
- 3: C1-C2-N4-C5 110°; C2-N4-C5-Cl6 -72°; C2-N4-C7-O8 172°; N4-C7-O9-H19 -179° | 4.06
- 4: C1-C2-N4-C5 -72°; C2-N4-C5-Cl6 -103°; C2-N4-C7-O8 -13°; N4-C7-O9-H19 -26° | 23.20
- 5: C1-C2-N4-C5 113°; C2-N4-C5-Cl6 92°; C2-N4-C7-O8 21°; N4-C7-O9-H19 28° | 27.51

CCN(C#N)C(=O)O

- 1: C1-C2-N3-C4 -85°; C2-N3-C6-O7 4°; N3-C6-O8-H14 -180° | 0.00
- 2: C1-C2-N3-C4 -86°; C2-N3-C6-O7 -175°; N3-C6-O8-H14 179° | 7.41
- 3: C1-C2-N3-C4 84°; C2-N3-C6-O7 -5°; N3-C6-O8-H14 -1° | 13.30

CCN(C(=O)O)C(=O)O

- 1: C1-C2-N3-C4 88°; C2-N3-C4-O5 0°; N3-C4-O6-H15 1°; C2-N3-C7-O8 -180°; N3-C7-O9-H16 -179°; hydrogen bond O6-H···O8 1.65 Å | 0.00
- 2: C1-C2-N3-C4 87°; C2-N3-C4-O5 0°; N3-C4-O6-H15 179°; C2-N3-C7-O8 -1°; N3-C7-O9-H16 0° | 21.59
- 3: C1-C2-N3-C4 85°; C2-N3-C4-O5 1°; N3-C4-O6-H15 180°; C2-N3-C7-O8 1°; N3-C7-O9-H16 180° | 24.67
- 4: C1-C2-N3-C4 92°; C2-N3-C4-O5 -1°; N3-C4-O6-H15 1°; C2-N3-C7-O8 -178°; N3-C7-O9-H16 4°; hydrogen bond O6-H···O8 1.63 Å | 26.82

CCN(C(=O)O)C(C)C

- 1: C1-C2-N3-C4 84°; C2-N3-C4-O5 175°; N3-C4-O6-H15 180°; C2-N3-C7-C8 54° | 0.00
- 2: C1-C2-N3-C4 95°; C2-N3-C4-O5 -179°; N3-C4-O6-H15 179°; C2-N3-C7-C8 -118° | 2.82
- 3: C1-C2-N3-C4 85°; C2-N3-C4-O5 -175°; N3-C4-O6-H15 179°; C2-N3-C7-C8 -35° | 3.93
- 4: C1-C2-N3-C4 -91°; C2-N3-C4-O5 -3°; N3-C4-O6-H15 179°; C2-N3-C7-C8 33° | 4.73
- 5: C1-C2-N3-C4 91°; C2-N3-C4-O5 166°; N3-C4-O6-H15 -8°; C2-N3-C7-C8 54° | 31.36

CCN(C(=O)O)C(F)(F)F

- 1: C1-C2-N3-C4 -88°; C2-N3-C4-O5 -7°; N3-C4-O6-H16 180°; C2-N3-C7-F8 14° | 0.00
- 2: C1-C2-N3-C4 84°; C2-N3-C4-O5 -169°; N3-C4-O6-H16 179°; C2-N3-C7-F8 -18° | 4.12
- 3: C1-C2-N3-C4 82°; C2-N3-C4-O5 4°; N3-C4-O6-H16 -10°; C2-N3-C7-F8 -148° | 18.58
- 4: C1-C2-N3-C4 91°; C2-N3-C4-O5 -6°; N3-C4-O6-H16 8°; C2-N3-C7-F8 155° | 20.92